Bond lengths and angles of CN(C)[C@H]1CCC[C@@H]2OCCC[C@@H]2CC1 (computed, isolated molecules, atoms numbered as in the SMILES, hydrogens last)

bond,length (Å)
C1-N2,1.453
N2-C3,1.455
N2-C4,1.468
C4-C5,1.533
C5-C6,1.528
C6-C7,1.536
C7-C8,1.516
C8-O9,1.423
O9-C10,1.417
C10-C11,1.518
C11-C12,1.526
C12-C13,1.536
C13-C14,1.531
C14-C15,1.538
C15-C4,1.543
C13-C8,1.527

angle,value (degrees)
C1-N2-C3,108.3
C1-N2-C4,112.8
C3-N2-C4,109.9
N2-C4-C5,114.0
N2-C4-C15,111.7
C5-C4-C15,112.7
C4-C5-C6,119.6
C5-C6-C7,114.9
C6-C7-C8,113.8
C7-C8-O9,106.8
C7-C8-C13,116.4
O9-C8-C13,111.3
C8-O9-C10,111.6
O9-C10-C11,111.6